**Electron affinities of radicals, computed (isolated molecules, 298.15 K, ±2 kJ/mol)**

radical	anion	electron affinity (kJ/mol)
CC(=O)OC=C[CH]C(=O)O	CC(=O)OC=C[CH-]C(=O)O	189.1
[S]c1cocc1C1CC1	[S-]c1cocc1C1CC1	212.6
CS[CH]C(=O)CC(F)(F)F	CS[CH-]C(=O)CC(F)(F)F	218.8
[CH2]C(=O)OC=CCC(=O)O	[CH2-]C(=O)OC=CCC(=O)O	256.2
O=C(O)c1cc(CC2=CN=C[N]2)c(Cl)cc1OC1CCCC1	O=C(O)c1cc(Cc2cnc[n-]2)c(Cl)cc1OC1CCCC1	267.8
CSCC(=O)[CH]C(F)(F)F	CSCC(=O)[CH-]C(F)(F)F	279.2
CC(=O)OC=CCC([O])=O	CC(=O)OC=CCC(=O)[O-]	347.1
[O]C(=O)c1cc(Cc2cnc[nH]2)c(Cl)cc1OC1CCCC1	O=C([O-])c1cc(Cc2cnc[nH]2)c(Cl)cc1OC1CCCC1	377.8